Enthalpies of isomers (calculated, gas phase, 298.15 K)

C12H10F3NO2 (±1.2 kJ/mol):

| isomer | ΔH relative to the lowest isomer listed (kJ/mol) |
| --- | --- |
| O=C(C[C@@H]1CO1)/N=C/c1ccc(C(F)(F)F)cc1 | 0 |
| O=C(C[C@@H]1CO1)/N=C\c1ccc(C(F)(F)F)cc1 | 10 |

C6H7ClO3 (±0.8 kJ/mol):

| isomer | ΔH relative to the lowest isomer listed (kJ/mol) |
| --- | --- |
| O=C[C@@H](Cl)/C=C/CC(=O)O | 0 |
| O=C[C@@H](Cl)/C=C\CC(=O)O | 5 |

C8H15N3O2S (±3 kJ/mol):

| isomer | ΔH relative to the lowest isomer listed (kJ/mol) |
| --- | --- |
| NC(=O)[C@@H]1CC[C@](N)(C(N)=O)CSC1 | 0 |
| CC(C)(C)[C@@H](c1c[nH]cn1)S(N)(=O)=O | 111 |
| CC(C)c1cnc(S(C)(=O)=O)n1CN | 164 |
| CC(C)CN(C)c1nnc(OCO)s1 | 233 |
| O/N=C/[C@@H]1[C@@H](NO)N[C@@H]2CCCS[C@H]12 | 432 |

C4H6OS2 (±1.4 kJ/mol):

| isomer | ΔH relative to the lowest isomer listed (kJ/mol) |
| --- | --- |
| O=C[C@@H]1CSCS1 | 0 |
| S=C(CS)[C@@H]1CO1 | 139 |